**Computed tautomers (gas phase, 298.15 K, ±0.4 kcal/mol)**

| tautomer A | tautomer B | ΔH (A to B) (kcal/mol) | ΔG (A to B) (kcal/mol) | B at equilibrium (%) |
| --- | --- | --- | --- | --- |
| CSCNCOC(C)=O | C=C(O)OCNCSC | 26.9 | 27.2 | <1 |